## Tautomeric equilibria, computed (gas phase, 298.15 K, from a machine-learned potential, ±0.5 kcal/mol)

| tautomer A | tautomer B | ΔH (A to B) (kcal/mol) | ΔG (A to B) (kcal/mol) | B at equilibrium (%) |
| --- | --- | --- | --- | --- |
| CC(=O)Oc1cc(O)ccn1 | C=C(O)Oc1cc(=O)cc[nH]1 | 30.9 | 31.0 | <1 |
| CC(=O)Oc1cc(O)ccn1 | C=C(O)Oc1cc(O)ccn1 | 20.8 | 21.9 | <1 |
| CC(=O)Oc1cc(O)ccn1 | CC(=O)Oc1cc(=O)cc[nH]1 | 5.2 | 5.4 | <1 |
| CC(=O)Oc1cc(O)ccn1 | CC(=O)OC1=NC=CC(=O)C1 | 16.2 | 15.5 | <1 |
| C#CCC(=O)SCS(C)(=O)=O | C#CC=C(O)SCS(C)(=O)=O | 9.9 | 10.6 | <1 |
| CS(=O)(=O)C1CC(F)C(=O)O1 | CS(=O)(=O)C1CC(F)=C(O)O1 | 28.5 | 27.9 | <1 |